Proton affinities (calculated, isolated molecules, 298.15 K, from a machine-learned potential, ±0.02 eV)

FC(F)(F)OCO[SiH2]c1ccc(C(F)(F)F)cc1:

ion formed	atom	proton affinity (eV)
FC(F)(F)OC[OH+][SiH2]c1ccc(C(F)(F)F)cc1	O	7.974

CS(=O)(=O)CCC#N:

ion formed	atom	proton affinity (eV)
CS(=O)(=[OH+])CCC#N	O	8.261
CS(=O)(=O)CCC#[NH+]	N	8.245

CCCS(=O)(=O)NCCl:

ion formed	atom	proton affinity (eV)
CCCS(=O)(=[OH+])NCCl	O	8.269

NC1C=C1c1ccc(C(F)(F)F)cc1:

ion formed	atom	proton affinity (eV)
[NH3+]C1C=C1c1ccc(C(F)(F)F)cc1	N	9.562

C=CCNC(=O)NCC:

ion formed	atom	proton affinity (eV)
C=CCNC(=[OH+])NCC	O	9.677

CC#CC1C=CCCC1N:

ion formed	atom	proton affinity (eV)
CC#CC1C=CCCC1[NH3+]	N	9.857

C=Cc1cocc1OC(C)=O:

ion formed	atom	proton affinity (eV)
C=Cc1cocc1OC(C)=[OH+]	O	8.495

NCc1ccc(C(F)(F)F)o1:

ion formed	atom	proton affinity (eV)
[NH3+]Cc1ccc(C(F)(F)F)o1	N	9.206

N#CC(O)(CCCl)C(=O)O:

ion formed	atom	proton affinity (eV)
[NH+]#CC(O)(CCCl)C(=O)O	N	8.110
N#CC(O)(CCCl)C(O)=[OH+]	O	8.010
N#CC([OH2+])(CCCl)C(=O)O	O	7.795
N#CC(O)(CCCl)C(=O)[OH2+]	O	7.127

O=CCC(CC(=O)O)C(F)(F)F:

ion formed	atom	proton affinity (eV)
O=CCC(CC(O)=[OH+])C(F)(F)F	O	8.739

COc1csc(C(C)C)n1:

ion formed	atom	proton affinity (eV)
COc1csc(C(C)C)[nH+]1	N	9.749
C[OH+]c1csc(C(C)C)n1	O	8.154